# Bond dissociation enthalpies, calculated (isolated molecules, 298.15 K, some bonds left out, ±2 kJ/mol)

## O=C(O)C1CCCS1

bond: radicals formed, bond dissociation enthalpy (kJ/mol)
- C-H: O=C(O)[C]1CCCS1 + [H], 344
- C-C: O=[C]O + [CH]1CCCS1, 349
- C-H: O=C(O)C1CC[CH]S1 + [H], 386
- C-H: O=C(O)C1C[CH]CS1 + [H], 413
- C-H: O=C(O)C1[CH]CCS1 + [H], 416
- C-O: O=[C]C1CCCS1 + [OH], 458

## O=C(O)C1CCCc2onnc2C1F

- C-H: O=C(O)C1CC[CH]c2onnc2C1F + [H], 368
- C-C: O=[C]O + FC1[CH]CCCc2onnc21, 377
- C-H: O=C(O)[C]1CCCc2onnc2C1F + [H], 384
- C-H: O=C(O)C1CCCc2onnc2[C]1F + [H], 388
- C-H: O=C(O)C1[CH]CCc2onnc2C1F + [H], 413
- C-H: O=C(O)C1C[CH]Cc2onnc2C1F + [H], 416
- C-F: O=C(O)C1[CH]c2nnoc2CCC1 + [F], 427
- C-O: O=[C]C1CCCc2onnc2C1F + [OH], 457
- O-H: [O]C(=O)C1CCCc2onnc2C1F + [H], 461

## O=C(O)C1CCNO1

- N-H: O=C(O)C1CC[N]O1 + [H], 336
- C-H: O=C(O)[C]1CCNO1 + [H], 357
- C-C: O=[C]O + [CH]1CCNO1, 365
- C-H: O=C(O)C1C[CH]NO1 + [H], 402
- C-H: O=C(O)C1[CH]CNO1 + [H], 417
- C-O: O=[C]C1CCNO1 + [OH], 451
- O-H: [O]C(=O)C1CCNO1 + [H], 461

## O=C(O)C1CCSCS1

- C-C: O=[C]O + [CH]1CCSCS1, 352
- C-H: O=C(O)C1CCS[CH]S1 + [H], 375
- C-H: O=C(O)C1C[CH]SCS1 + [H], 395
- C-H: O=C(O)C1[CH]CSCS1 + [H], 405
- O-H: [O]C(=O)C1CCSCS1 + [H], 436
- C-O: O=[C]C1CCSCS1 + [OH], 454

## O=C(O)C1CNC2CC2C1

- N-H: O=C(O)C1C[N]C2CC2C1 + [H], 380
- C-H: O=C(O)[C]1CNC2CC2C1 + [H], 381
- C-H: O=C(O)C1[CH]NC2CC2C1 + [H], 385
- C-C: O=[C]O + [CH]1CNC2CC2C1, 385
- C-H: O=C(O)C1[CH]C2CC2NC1 + [H], 397
- C-H: O=C(O)C1CN[C]2CC2C1 + [H], 416
- C-H: O=C(O)C1CNC2C[C]2C1 + [H], 441
- C-H: O=C(O)C1CNC2[CH]C2C1 + [H], 452
- O-H: [O]C(=O)C1CNC2CC2C1 + [H], 456
- C-O: O=[C]C1CNC2CC2C1 + [OH], 456